# Bond lengths and angles, calculated (isolated molecules, atoms numbered as in the SMILES, hydrogens last)

## CC(=O)Nc1cccc(OCC=O)c1

bond: length (Å)
- C1-C2: 1.510
- C2=O3: 1.216
- C2-N4: 1.370
- N4-C5: 1.405
- C5:C6: 1.393
- C6:C7: 1.389
- C7:C8: 1.385
- C8:C9: 1.393
- C9-O10: 1.363
- O10-C11: 1.411
- C11-C12: 1.508
- C12=O13: 1.204
- C9:C14: 1.391
- C14:C5: 1.397

angle: value (degrees)
- C1-C2-O3: 122.0
- C1-C2-N4: 114.0
- O3-C2-N4: 124.0
- C2-N4-C5: 128.9
- N4-C5-C6: 117.3
- N4-C5-C14: 122.2
- C6-C5-C14: 120.5
- C5-C6-C7: 119.6
- C6-C7-C8: 120.9
- C7-C8-C9: 118.9
- C8-C9-O10: 115.7
- C8-C9-C14: 121.5
- O10-C9-C14: 122.8
- C9-O10-C11: 117.4

## CC(=O)Nc1cccc(OCF)c1

bond: length (Å)
- C1-C2: 1.510
- C2=O3: 1.215
- C2-N4: 1.371
- N4-C5: 1.405
- C5:C6: 1.394
- C6:C7: 1.388
- C7:C8: 1.386
- C8:C9: 1.390
- C9-O10: 1.374
- O10-C11: 1.380
- C11-F12: 1.376
- C9:C13: 1.390
- C13:C5: 1.396

angle: value (degrees)
- C1-C2-O3: 122.2
- C1-C2-N4: 113.9
- O3-C2-N4: 123.9
- C2-N4-C5: 128.4
- N4-C5-C6: 117.4
- N4-C5-C13: 122.1
- C6-C5-C13: 120.5
- C5-C6-C7: 119.7
- C6-C7-C8: 120.7
- C7-C8-C9: 118.9
- C8-C9-O10: 115.3
- C8-C9-C13: 121.8
- O10-C9-C13: 122.9
- C9-O10-C11: 117.8

## CC(=O)OCOc1cccc(-c2ccccc2)c1

bond: length (Å)
- C1-C2: 1.497
- C2=O3: 1.199
- C2-O4: 1.362
- O4-C5: 1.421
- C5-O6: 1.391
- O6-C7: 1.373
- C7:C8: 1.392
- C8:C9: 1.385
- C9:C10: 1.391
- C10:C11: 1.394
- C11-C12: 1.480
- C12:C13: 1.398
- C13:C14: 1.389
- C14:C15: 1.391
- C15:C16: 1.391
- C16:C17: 1.390
- C11:C18: 1.401
- C18:C7: 1.389
- C17:C12: 1.398

angle: value (degrees)
- C1-C2-O3: 126.2
- C1-C2-O4: 110.2
- O3-C2-O4: 123.5
- C2-O4-C5: 115.6
- O4-C5-O6: 112.0
- C5-O6-C7: 117.7
- O6-C7-C8: 115.4
- O6-C7-C18: 123.9
- C8-C7-C18: 120.7
- C7-C8-C9: 119.3
- C8-C9-C10: 120.7
- C9-C10-C11: 120.2
- C10-C11-C12: 120.8
- C10-C11-C18: 119.3

## CC(=O)OCOc1cccc(C(F)(F)F)c1

bond: length (Å)
- C1-C2: 1.496
- C2=O3: 1.198
- C2-O4: 1.365
- O4-C5: 1.418
- C5-O6: 1.395
- O6-C7: 1.367
- C7:C8: 1.395
- C8:C9: 1.384
- C9:C10: 1.393
- C10:C11: 1.385
- C11-C12: 1.500
- C12-F13: 1.339
- C12-F14: 1.342
- C12-F15: 1.335
- C11:C16: 1.395
- C16:C7: 1.389

angle: value (degrees)
- C1-C2-O3: 126.4
- C1-C2-O4: 110.2
- O3-C2-O4: 123.3
- C2-O4-C5: 115.5
- O4-C5-O6: 111.9
- C5-O6-C7: 117.8
- O6-C7-C8: 115.3
- O6-C7-C16: 124.3
- C8-C7-C16: 120.4
- C7-C8-C9: 119.9
- C8-C9-C10: 120.6
- C9-C10-C11: 118.8
- C10-C11-C12: 120.2
- C10-C11-C16: 121.6

## CC(=O)OCOc1cccc(O)c1

bond: length (Å)
- C1-C2: 1.497
- C2=O3: 1.199
- C2-O4: 1.362
- O4-C5: 1.420
- C5-O6: 1.392
- O6-C7: 1.370
- C7:C8: 1.394
- C8:C9: 1.384
- C9:C10: 1.393
- C10:C11: 1.387
- C11-O12: 1.365
- C11:C13: 1.393
- C13:C7: 1.389

angle: value (degrees)
- C1-C2-O3: 126.2
- C1-C2-O4: 110.3
- O3-C2-O4: 123.5
- C2-O4-C5: 115.4
- O4-C5-O6: 111.7
- C5-O6-C7: 118.0
- O6-C7-C8: 115.2
- O6-C7-C13: 123.8
- C8-C7-C13: 121.0
- C7-C8-C9: 119.1
- C8-C9-C10: 121.0
- C9-C10-C11: 118.9
- C10-C11-O12: 122.5
- C10-C11-C13: 121.3

## CC(=O)OCOc1cccc(S)c1

bond: length (Å)
- C1-C2: 1.497
- C2=O3: 1.199
- C2-O4: 1.363
- O4-C5: 1.420
- C5-O6: 1.392
- O6-C7: 1.370
- C7:C8: 1.393
- C8:C9: 1.385
- C9:C10: 1.392
- C10:C11: 1.390
- C11-S12: 1.764
- C11:C13: 1.398
- C13:C7: 1.390

angle: value (degrees)
- C1-C2-O3: 126.2
- C1-C2-O4: 110.4
- O3-C2-O4: 123.4
- C2-O4-C5: 115.4
- O4-C5-O6: 111.9
- C5-O6-C7: 118.0
- O6-C7-C8: 115.3
- O6-C7-C13: 123.9
- C8-C7-C13: 120.8
- C7-C8-C9: 119.2
- C8-C9-C10: 121.0
- C9-C10-C11: 119.2
- C10-C11-S12: 122.7
- C10-C11-C13: 120.6